A relaxed molecule, computed positions (Å). Atoms in no particular order

atom x y z
H1 -1.60 -0.28 3.63
C2 -2.11 -0.45 1.53
H3 -3.72 -1.77 0.90
C4 3.47 1.87 -2.39
H5 3.98 0.62 -0.66
C6 -3.36 -0.76 0.70
C7 -1.02 -1.51 1.29
C8 -0.60 -1.65 -0.15
H9 -0.14 -1.25 1.89
H10 -2.35 1.69 1.37
C11 1.73 -0.86 -1.05
H12 3.34 -0.18 -3.14
H13 -3.15 -0.68 -0.37
C14 -1.59 0.94 1.17
H15 1.09 1.12 -1.53
C16 -2.48 -0.49 3.01
H17 4.50 1.99 -2.69
H18 2.98 2.01 -0.16
H19 -1.31 -2.10 -0.84
C20 0.57 -1.27 -0.61
H21 -0.71 1.19 1.77
C22 2.00 0.51 -1.57
H23 2.93 2.80 -2.55
H24 -1.31 0.99 0.12
C25 2.68 0.67 -2.95
H26 -3.24 0.26 3.24
H27 2.04 0.82 -3.82
H28 -1.39 -2.47 1.65
C29 3.19 1.31 -0.97
H30 -4.16 -0.06 0.94
H31 -2.87 -1.47 3.29
H32 2.57 -1.56 -1.05

Bonds of each atom but hydrogen, with their lengths:
C2: C6 1.53, C7 1.54, C14 1.53, C16 1.53
C4: H17 1.08, H23 1.09, C25 1.54, C29 1.55
C6: C2 1.53, H3 1.09, H13 1.09, H30 1.09
C7: C2 1.54, C8 1.51, H9 1.10, H28 1.09
C8: C7 1.51, H19 1.09, C20 1.31
C11: C20 1.31, C22 1.49, H32 1.09
C14: C2 1.53, H10 1.09, H21 1.09, H24 1.09
C16: H1 1.10, C2 1.53, H26 1.09, H31 1.09
C20: C8 1.31, C11 1.31
C22: C11 1.49, H15 1.10, C25 1.55, C29 1.55
C25: C4 1.54, H12 1.09, C22 1.55, H27 1.09
C29: C4 1.55, H5 1.09, H18 1.09, C22 1.55

Double bonds: C8=C20, C11=C20

SMILES: CC(C)(C)CC=C=CC1CCC1

Atoms in the order of the SMILES: C14, C2, C6, C16, C7, C8, C20, C11, C22, C29, C4, C25